**Computed bonds broken and formed (isolated molecules, 298.15 K, bond dissociation enthalpies in kJ/mol, from a machine-learned potential, ±2 kJ/mol)**

CC(C)(C)C1CN(N)CCO1 + ammonia, N -> NC1CN(N)CCO1 + isobutane, CC(C)C
Broken: C-C in CC(C)(C)C1CN(N)CCO1 356, N-H in ammonia, N 449
Formed: C-N in NC1CN(N)CCO1 380, C-H in isobutane, CC(C)C 405
ΔH = 805 - 785 = 20 kJ/mol

CC(C)(C)C1CNCCO1 + hydrogen bromide, Br -> BrC1CNCCO1 + isobutane, CC(C)C
Broken: C-C in CC(C)(C)C1CNCCO1 357, Br-H in hydrogen bromide, Br 365
Formed: C-Br in BrC1CNCCO1 302, C-H in isobutane, CC(C)C 405
ΔH = 722 - 707 = 15 kJ/mol

CC(C)(C)N1CCOC(C#N)C1 + water, O -> N#CC1CN(O)CCO1 + isobutane, CC(C)C
Broken: N-C in CC(C)(C)N1CCOC(C#N)C1 326, O-H in water, O 496
Formed: N-O in N#CC1CN(O)CCO1 264, C-H in isobutane, CC(C)C 405
ΔH = 822 - 669 = 153 kJ/mol

CC(C)(C)N1CCOC(C(=O)O)C1 + hydrogen chloride, Cl -> O=C(O)C1CN(Cl)CCO1 + isobutane, CC(C)C
Broken: N-C in CC(C)(C)N1CCOC(C(=O)O)C1 326, Cl-H in hydrogen chloride, Cl 431
Formed: N-Cl in O=C(O)C1CN(Cl)CCO1 244, C-H in isobutane, CC(C)C 405
ΔH = 757 - 649 = 108 kJ/mol

CC(C)(C)N1CCOC(C=O)C1 + water, O -> CC(C)(C)N1CCOC(C(=O)O)C1 + hydrogen, [H][H]
Broken: C-H in CC(C)(C)N1CCOC(C=O)C1 375, O-H in water, O 496
Formed: C-O in CC(C)(C)N1CCOC(C(=O)O)C1 457, H-H in hydrogen, [H][H] 435
ΔH = 871 - 892 = -21 kJ/mol

CC(C)(C)N1CCOC(CO)C1 + hydrogen chloride, Cl -> CC(C)(C)N1CCOC(CCl)C1 + water, O
Broken: C-O in CC(C)(C)N1CCOC(CO)C1 402, Cl-H in hydrogen chloride, Cl 431
Formed: C-Cl in CC(C)(C)N1CCOC(CCl)C1 357, O-H in water, O 496
ΔH = 833 - 853 = -20 kJ/mol

CC(C)(C)N1CCOC(Cl)C1 + hydrogen fluoride, F -> CC(C)(C)F + ClC1CNCCO1
Broken: C-N in CC(C)(C)N1CCOC(Cl)C1 323, F-H in hydrogen fluoride, F 570
Formed: C-F in CC(C)(C)F 489, N-H in ClC1CNCCO1 406
ΔH = 893 - 895 = -2 kJ/mol

CC(C)(C)N1CCOC(F)C1 + hydrogen, [H][H] -> FC1CNCCO1 + isobutane, CC(C)C
Broken: N-C in CC(C)(C)N1CCOC(F)C1 321, H-H in hydrogen, [H][H] 435
Formed: N-H in FC1CNCCO1 393, C-H in isobutane, CC(C)C 405
ΔH = 756 - 798 = -42 kJ/mol